**Effects of one substituent (calculated, gas phase, 298.15 K, ±0.5 kcal/mol)**

Bond dissociation enthalpy

substituent: molecule; product; bond dissociation enthalpy (kcal/mol)
dimethylamino: CCc1ccc2nc(N(C)C)[nH]c2c1; CCc1[c]c2[nH]c(N(C)C)nc2cc1 + [H]; 113.2
isopropyl: CCc1ccc2nc(C(C)C)[nH]c2c1; CCc1[c]c2[nH]c(C(C)C)nc2cc1 + [H]; 113.2
ethyl: CCc1ccc2nc(CC)[nH]c2c1; CCc1[c]c2[nH]c(CC)nc2cc1 + [H]; 113.2
cyclopropyl: CCc1ccc2nc(C3CC3)[nH]c2c1; CCc1[c]c2[nH]c(C3CC3)nc2cc1 + [H]; 113.2
amino: CCc1ccc2nc(N)[nH]c2c1; CCc1[c]c2[nH]c(N)nc2cc1 + [H]; 113.3
methoxy: CCc1ccc2nc(OC)[nH]c2c1; CCc1[c]c2[nH]c(OC)nc2cc1 + [H]; 113.4
methylthio: CCc1ccc2nc(SC)[nH]c2c1; CCc1[c]c2[nH]c(SC)nc2cc1 + [H]; 113.4
hydroxy: CCc1ccc2nc(O)[nH]c2c1; CCc1[c]c2[nH]c(O)nc2cc1 + [H]; 113.5
ethynyl: C#Cc1nc2ccc(CC)cc2[nH]1; C#Cc1nc2ccc(CC)[c]c2[nH]1 + [H]; 113.6
acetamido: CCc1ccc2nc(NC(C)=O)[nH]c2c1; CCc1[c]c2[nH]c(NC(C)=O)nc2cc1 + [H]; 113.7
acetoxy: CCc1ccc2nc(OC(C)=O)[nH]c2c1; CCc1[c]c2[nH]c(OC(C)=O)nc2cc1 + [H]; 113.7
bromo: CCc1ccc2nc(Br)[nH]c2c1; CCc1[c]c2[nH]c(Br)nc2cc1 + [H]; 113.7
chloro: CCc1ccc2nc(Cl)[nH]c2c1; CCc1[c]c2[nH]c(Cl)nc2cc1 + [H]; 113.7
fluoro: CCc1ccc2nc(F)[nH]c2c1; CCc1[c]c2[nH]c(F)nc2cc1 + [H]; 113.7
methoxycarbonyl: CCc1ccc2nc(C(=O)OC)[nH]c2c1; CCc1[c]c2[nH]c(C(=O)OC)nc2cc1 + [H]; 113.7
acetyl: CCc1ccc2nc(C(C)=O)[nH]c2c1; CCc1[c]c2[nH]c(C(C)=O)nc2cc1 + [H]; 113.8
trifluoromethyl: CCc1ccc2nc(C(F)(F)F)[nH]c2c1; CCc1[c]c2[nH]c(C(F)(F)F)nc2cc1 + [H]; 113.8
carbamoyl: CCc1ccc2nc(C(N)=O)[nH]c2c1; CCc1[c]c2[nH]c(C(N)=O)nc2cc1 + [H]; 113.8
methylsulfonyl: CCc1ccc2nc(S(C)(=O)=O)[nH]c2c1; CCc1[c]c2[nH]c(S(C)(=O)=O)nc2cc1 + [H]; 114.0
carboxy: CCc1ccc2nc(C(=O)O)[nH]c2c1; CCc1[c]c2[nH]c(C(=O)O)nc2cc1 + [H]; 114.1

Proton affinity

substituent: molecule; product; proton affinity (kcal/mol)
nitro: C=Cc1coc([N+](=O)[O-])n1; C=Cc1coc([N+](=O)[O-])[nH+]1; 197.3
trifluoromethyl: C=Cc1coc(C(F)(F)F)n1; C=Cc1coc(C(F)(F)F)[nH+]1; 202.2
fluoro: C=Cc1coc(F)n1; C=Cc1coc(F)[nH+]1; 203.3
formyl: C=Cc1coc(C=O)n1; C=Cc1coc(C=O)[nH+]1; 207.5
methylsulfonyl: C=Cc1coc(S(C)(=O)=O)n1; C=Cc1coc(S(C)(=O)=O)[nH+]1; 207.7
chloro: C=Cc1coc(Cl)n1; C=Cc1coc(Cl)[nH+]1; 208.4
bromo: C=Cc1coc(Br)n1; C=Cc1coc(Br)[nH+]1; 209.9
H: C=Cc1cocn1; C=Cc1coc[nH+]1; 211.3
acetyl: C=Cc1coc(C(C)=O)n1; C=Cc1coc(C(C)=O)[nH+]1; 212.5
hydroxy: C=Cc1coc(O)n1; C=Cc1coc(O)[nH+]1; 213.8
methoxycarbonyl: C=Cc1coc(C(=O)OC)n1; C=Cc1coc(C(=O)OC)[nH+]1; 214.1
methyl: C=Cc1coc(C)n1; C=Cc1coc(C)[nH+]1; 218.1
hydroxymethyl: C=Cc1coc(CO)n1; C=Cc1coc(CO)[nH+]1; 218.8
ethyl: C=Cc1coc(CC)n1; C=Cc1coc(CC)[nH+]1; 219.7
isopropyl: C=Cc1coc(C(C)C)n1; C=Cc1coc(C(C)C)[nH+]1; 221.0
phenyl: C=Cc1coc(-c2ccccc2)n1; C=Cc1coc(-c2ccccc2)[nH+]1; 221.2
amino: C=Cc1coc(N)n1; C=Cc1coc(N)[nH+]1; 221.9
tert-butyl: C=Cc1coc(C(C)(C)C)n1; C=Cc1coc(C(C)(C)C)[nH+]1; 222.4
benzyl: C=Cc1coc(Cc2ccccc2)n1; C=Cc1coc(Cc2ccccc2)[nH+]1; 223.9
acetamido: C=Cc1coc(NC(C)=O)n1; C=Cc1coc(NC(C)=O)[nH+]1; 225.4